Computed positions (Å) and forces (eV/Å, ±0.009), distorted molecules. Atoms in the order of the SMILES, hydrogens last

CCC[C@H](N=O)c1ccc(C(F)(F)F)cc1

Energy above the relaxed shape: 3.05 eV

28
positions, forces
C -1.51 -3.28 0.54 -8.75 -7.18 1.67
C -0.52 -2.41 0.23 5.28 1.33 1.39
C -0.03 -1.70 1.51 -0.46 -0.72 1.83
C 1.12 -0.77 1.29 -0.99 2.06 -0.25
N 1.53 -0.17 2.59 2.31 -1.21 1.00
O 2.62 -0.63 3.00 -2.43 1.01 -1.00
C 0.74 0.38 0.38 1.33 0.37 -2.68
C -0.17 1.35 0.68 -1.51 -3.13 4.73
C -0.58 2.33 -0.14 -3.02 3.52 -0.06
C -0.05 2.43 -1.37 2.29 -0.12 -0.02
C -0.31 3.58 -2.30 -6.62 -3.77 3.11
F -1.08 3.08 -3.27 -1.03 -0.75 -1.60
F 0.62 4.10 -2.83 7.01 3.55 -3.10
F -1.09 4.51 -1.74 -0.17 0.71 0.91
C 0.98 1.51 -1.69 -0.12 3.46 -5.84
C 1.38 0.51 -0.96 -2.11 -1.08 5.83
H -2.48 -2.86 1.04 1.76 0.03 -0.78
H -1.38 -4.21 1.26 0.71 1.91 -1.26
H -2.04 -3.84 -0.37 1.41 1.29 1.45
H -0.87 -1.69 -0.39 -0.69 2.10 -2.21
H 0.31 -2.98 -0.23 -0.04 0.62 -0.01
H -0.85 -1.10 1.98 0.61 -0.82 -0.52
H 0.30 -2.48 2.28 -0.52 0.85 -0.96
H 1.93 -1.24 0.84 1.78 -1.22 -0.53
H -0.76 1.15 1.67 1.20 0.81 -1.72
H -1.40 3.08 0.20 1.60 -1.50 -0.57
H 1.47 1.66 -2.76 -0.94 -0.34 2.24
H 2.11 -0.15 -1.18 2.11 -1.79 -1.05

N#Cc1cc(-c2ccco2)on1

Energy above the relaxed shape: 4.18 eV

16
positions, forces
N 0.75 5.14 0.74 -4.60 -10.07 1.53
C 0.20 3.90 0.89 6.38 15.60 -1.37
C -0.11 2.66 0.62 -2.65 -7.17 2.11
C 0.59 1.57 0.04 0.63 -1.41 -2.29
C -0.17 0.40 0.27 -0.68 7.74 2.57
C -0.17 -0.82 -0.23 -2.11 -9.09 1.11
C -0.95 -2.06 0.24 8.93 3.16 -6.78
C -0.27 -3.09 -0.55 -2.96 1.86 2.49
C 0.69 -2.59 -1.28 3.51 1.23 -1.38
O 0.84 -1.26 -0.99 0.37 0.80 -1.47
O -1.25 0.79 1.15 2.02 0.37 -1.22
N -1.13 2.16 1.42 0.35 -0.25 -1.48
H 1.47 1.62 -0.69 -1.46 0.00 1.38
H -1.75 -2.02 0.76 -5.41 -0.14 3.67
H -0.53 -4.05 -0.47 -0.80 -3.27 -0.09
H 1.49 -3.01 -1.97 -1.53 0.64 1.23